Relaxed molecules: calculated positions (Å); atoms in the order of the SMILES, hydrogens last

atom,x (Å),y (Å),z (Å)
C1,-1.883,1.653,2.208
C2,-0.769,1.960,1.253
O3,-0.269,3.078,1.171
N4,-0.365,0.921,0.466
C5,0.620,0.989,-0.498
O6,1.219,2.148,-0.692
C7,0.952,-0.121,-1.221
C8,0.314,-1.388,-1.012
O9,-0.599,-1.596,-0.199
C10,0.818,-2.559,-1.822
S11,2.078,-3.458,-0.873
H12,-2.028,0.585,2.343
H13,-1.665,2.128,3.161
H14,-2.799,2.089,1.816
H15,-0.775,-0.017,0.536
H16,0.829,2.792,-0.053
H17,1.738,-0.024,-1.952
H18,1.312,-2.237,-2.736
H19,-0.011,-3.219,-2.060
H20,1.280,-3.725,0.167

Bonds of each atom but hydrogen, with their lengths:
C1: C2 1.499, H12 1.086, H13 1.087, H14 1.088
C2: C1 1.499, O3 1.227, N4 1.365
O3: C2 1.227
N4: C2 1.365, C5 1.380, H15 1.026
C5: N4 1.380, O6 1.319, C7 1.366
O6: C5 1.319, H16 0.988
C7: C5 1.366, C8 1.434, H17 1.078
C8: C7 1.434, O9 1.240, C10 1.510
O9: C8 1.240
C10: C8 1.510, S11 1.816, H18 1.088, H19 1.086
S11: C10 1.816, H20 1.338

Double bonds: C2=O3, C5=C7, C8=O9

SMILES: CC(=O)N/C(O)=C\C(=O)CS

atom,x (Å),y (Å),z (Å)
C1,-0.482,-2.293,-1.393
C2,-0.258,-1.426,-0.179
O3,-0.493,-1.825,0.951
N4,0.230,-0.184,-0.422
C5,0.459,0.781,0.637
C6,-0.816,1.506,1.023
N7,1.431,1.731,0.114
H8,0.095,-3.206,-1.275
H9,-0.201,-1.806,-2.325
H10,-1.535,-2.566,-1.433
H11,0.331,0.151,-1.364
H12,0.816,0.209,1.496
H13,-1.190,2.076,0.174
H14,-1.567,0.781,1.331
H15,-0.634,2.187,1.854
H16,1.457,2.557,0.695
H17,2.359,1.327,0.118

Bonds of each atom but hydrogen, with their lengths:
C1: C2 1.509, H8 1.086, H9 1.088, H10 1.089
C2: C1 1.509, O3 1.221, N4 1.356
O3: C2 1.221
N4: C2 1.356, C5 1.451, H11 1.005
C5: N4 1.451, C6 1.517, N7 1.456, H12 1.092
C6: C5 1.517, H13 1.089, H14 1.088, H15 1.090
N7: C5 1.456, H16 1.010, H17 1.012

Double bond: C2=O3

SMILES: CC(=O)N[C@H](C)N

atom,x (Å),y (Å),z (Å)
O1,2.722,-1.457,0.926
C2,1.982,-0.703,1.480
O3,2.367,0.054,2.538
C4,1.279,0.874,2.992
C5,0.328,0.962,1.806
C6,-1.097,1.350,2.131
Cl7,-1.906,0.173,3.206
C8,0.518,-0.417,1.172
C9,0.127,-0.512,-0.272
C10,0.998,-0.112,-1.287
C11,0.596,-0.141,-2.614
C12,-0.687,-0.576,-2.909
N13,-1.118,-0.605,-4.312
O14,-2.238,-1.034,-4.551
O15,-0.333,-0.195,-5.154
C16,-1.574,-0.987,-1.928
C17,-1.154,-0.950,-0.605
H18,0.808,0.392,3.849
H19,1.693,1.833,3.292
H20,0.705,1.714,1.107
H21,-1.138,2.311,2.637
H22,-1.694,1.402,1.224
H23,-0.057,-1.144,1.754
H24,2.004,0.202,-1.044
H25,1.256,0.158,-3.413
H26,-2.559,-1.325,-2.204
H27,-1.830,-1.270,0.178

Bonds of each atom but hydrogen, with their lengths:
O1: C2 1.193
C2: O1 1.193, O3 1.357, C8 1.523
O3: C2 1.357, C4 1.436
C4: O3 1.436, C5 1.523, H18 1.090, H19 1.087
C5: C4 1.523, C6 1.512, C8 1.530, H20 1.094
C6: C5 1.512, Cl7 1.788, H21 1.087, H22 1.087
Cl7: C6 1.788
C8: C2 1.523, C5 1.530, C9 1.499, H23 1.094
C9: C8 1.499, C10 1.396, C17 1.394
C10: C9 1.396, C11 1.387, H24 1.082
C11: C10 1.387, C12 1.386, H25 1.079
C12: C11 1.386, N13 1.468, C16 1.385
N13: C12 1.468, O14 1.223, O15 1.222
O14: N13 1.223
O15: N13 1.222
C16: C12 1.385, C17 1.389, H26 1.077
C17: C9 1.394, C16 1.389, H27 1.083

Double bonds: O1=C2, N13=O14
Aromatic bonds: C9:C10, C9:C17, C10:C11, C11:C12, C12:C16, C16:C17

SMILES: O=C1OC[C@H](CCl)[C@H]1c1ccc([N+](=O)[O-])cc1